**Proton affinities, computed (isolated molecules, 298.15 K, ±0.6 kcal/mol)**

O=C(C=CC1CO1)CCCl:

ion formed: atom, proton affinity (kcal/mol)
- [OH+]=C(C=CC1CO1)CCCl: O, 205.1

C#Cc1cncc(Cc2ccccc2)c1:

- C#Cc1c[nH+]cc(Cc2ccccc2)c1: N, 226.3